# Electron affinities of radicals (calculated, gas phase, 298.15 K, from a machine-learned potential, ±2 kJ/mol)

radical	anion	electron affinity (kJ/mol)
[CH2]C(=O)NCC(=O)C=CCC1CC1	[CH2-]C(=O)NCC(=O)C=CCC1CC1	175.3
CC(=O)[N]CC(=O)C=CCC1CC1	CC(=O)[N-]CC(=O)C=CCC1CC1	300.3
CC(=O)N[CH]C(=O)C=CCC1CC1	CC(=O)N[CH-]C(=O)C=CCC1CC1	193.3